Enthalpies of isomers of C5H11NO4, calculated (gas phase, 298.15 K, ±0.009 eV)

| isomer | relative enthalpy (eV) |
| --- | --- |
| COC(=O)C[C@@H](O)[C@@H](N)O | 0.002 |
| COC(=O)C[C@@H](O)[C@H](N)O | 0.000 |